## Calculated bond dissociation enthalpies of CP(C)C1SC1F (gas phase, 298.15 K, ±0.4 kcal/mol)

bond	radicals formed	bond dissociation enthalpy (kcal/mol)
C-P	methyl radical, [CH3] + C[P]C1SC1F	74.5
C-P	C[P]C + FC1[CH]S1	74.7
C-F	CP(C)C1[CH]S1 + fluorine atom, [F]	112.7
C-H	[CH2]P(C)C1SC1F + hydrogen atom, [H]	98.8
C-H	CP(C)[C]1SC1F + hydrogen atom, [H]	94.0
C-H	CP(C)C1S[C]1F + hydrogen atom, [H]	101.9